## Computed bonds broken and formed (gas phase, 298.15 K, bond dissociation enthalpies in kJ/mol, machine-learned potential, ±2 kJ/mol)

CC(C)(C)C=CC(O)c1ccc(C(F)(F)F)cc1 + C → CO + CC(C)(C)C=CCc1ccc(C(F)(F)F)cc1; broken O-C in CC(C)(C)C=CC(O)c1ccc(C(F)(F)F)cc1 307.9, C-H in C 438.0; formed O-C in CO 384.1, C-H in CC(C)(C)C=CCc1ccc(C(F)(F)F)cc1 327.2; ΔH 745.9 - 711.3 = 34.6 kJ/mol

CC(C)C=CC(O)[SiH3] + CCl → C + CC(C)C=CC(O)([SiH3])Cl; broken H-C in CC(C)C=CC(O)[SiH3] 323.8, C-Cl in CCl 349.7; formed H-C in C 438.0, C-Cl in CC(C)C=CC(O)([SiH3])Cl 277.0; ΔH 673.5 - 715.0 = -41.5 kJ/mol

CC(C)C=CC(O)c1ccc(C(F)(F)F)cc1 + C → CC(C)C=CC(C)O + FC(F)(F)c1ccccc1; broken C-C in CC(C)C=CC(O)c1ccc(C(F)(F)F)cc1 360.9, C-H in C 438.0; formed C-C in CC(C)C=CC(C)O 308.1, C-H in FC(F)(F)c1ccccc1 473.1; ΔH 798.9 - 781.2 = 17.7 kJ/mol

CC(O)C=CC#N + [H][H] → C + N#CC=CCO; broken C-C in CC(O)C=CC#N 287.2, H-H in [H][H] 435.4; formed C-H in C 438.0, C-H in N#CC=CCO 321.2; ΔH 722.6 - 759.2 = -36.6 kJ/mol